Electron affinities of radicals (computed, gas phase, 298.15 K, from a machine-learned potential, ±0.02 eV):

radical,anion,electron affinity (eV)
COCC1CC1[CH]C#N,COCC1CC1[CH-]C#N,1.498
[CH2]S(=O)C1CC1c1ccc(OC)cc1,[CH2-]S(=O)C1CC1c1ccc(OC)cc1,1.917
COCC1C[C]1C(=O)O,COCC1C[C-]1C(=O)O,1.939
CP(C)C1CC1[S],CP(C)C1CC1[S-],2.099
CS(=O)(=O)[C]1CC1,CS(=O)(=O)[C-]1CC1,2.134
COc1ccc(C2C[C]2S(C)=O)cc1,COc1ccc(C2C[C-]2S(C)=O)cc1,2.135
[CH2]S(=O)(=O)C1CC1,[CH2-]S(=O)(=O)C1CC1,2.205
CS(=O)(=O)[C]1CC1O,CS(=O)(=O)[C-]1CC1O,2.349
[CH2]S(=O)(=O)C1CC1O,[CH2-]S(=O)(=O)C1CC1O,2.460
COCC1CC1B([O])O,COCC1CC1B([O-])O,3.020
COCC1CC1C([O])=O,COCC1CC1C(=O)[O-],3.511